Enthalpies of isomers (calculated, gas phase, 298.15 K)

C8H12O2 (±0.2 kcal/mol):

isomer,ΔH relative to the lowest isomer listed (kcal/mol)
C/C(=C\C(=O)O)C1CCC1,0.0
C/C(=C/C(=O)O)C1CCC1,0.9

C5H7NO5 (±0.5 kcal/mol):

isomer,ΔH relative to the lowest isomer listed (kcal/mol)
NC(=O)CC(=O)OC(=O)CO,2.2
NCC(=O)OC(=O)CC(=O)O,0.0

C13H19N5O3 (±0.9 kcal/mol):

isomer,ΔH relative to the lowest isomer listed (kcal/mol)
Cc1c(C(=O)N[C@@H]2CNCCCN2)ncc(/C=N/O)c1O,0.0
O=C(N[C@@H]1CCNC1)c1c(/C=N\O)cncc1NCCO,15.9

C13H18N2O4S (±0.3 kcal/mol):

isomer,ΔH relative to the lowest isomer listed (kcal/mol)
NS(=O)(=O)[C@@]1(CC(=O)c2ccccc2)C[C@@H](O)CCN1,2.9
NS(=O)(=O)[C@@]1(CC(=O)c2ccccc2)C[C@H](O)CCN1,0.0

C13H20N4S (±0.3 kcal/mol):

isomer,ΔH relative to the lowest isomer listed (kcal/mol)
C(=C/[C@@H]1CCC[C@@H]2CSC[C@@H]21)/CCc1nn[nH]n1,1.9
C(=C/[C@@H]1CCC[C@H]2CSC[C@@H]21)/CCc1nn[nH]n1,1.6
C(=C\[C@@H]1CCC[C@@H]2CSC[C@@H]21)/CCc1nn[nH]n1,0.0
C(=C/[C@@H]1CCC[C@H]2CSC[C@H]21)/CCc1nn[nH]n1,1.4

C8H13NO2 (±0.5 kcal/mol):

isomer,ΔH relative to the lowest isomer listed (kcal/mol)
CC(=O)/C=N/C(=O)CC(C)C,13.1
CO/C=C/[C@@H]1C[C@H]1NC(C)=O,38.9
CCOC#C[C@@H]1CNCOC1,73.1
O=C(O)[C@@H]1CCN(C2CC2)C1,19.8
CC(=O)OCCCCCC#N,0.0